Conformers of O=C(N[C@H]1CCCNC1)[C@]12CCc3nccnc3C[C@@H]1CCCN2 (calculated, gas phase, atoms numbered as in the SMILES, hydrogens last, from a machine-learned potential, ±0.004 eV):

conformer,shape,ΔE (eV)
1,O1-C2-N3-C4 5°; C2-N3-C4-C5 85°; O1-C2-C10-C11 89°; hydrogen bond N3-H···N24 2.10 Å,0.000
2,O1-C2-N3-C4 6°; C2-N3-C4-C5 84°; O1-C2-C10-C11 121°,0.267